Calculated bonds broken and formed (gas phase, 298.15 K, bond dissociation enthalpies in kcal/mol, ±0.5 kcal/mol)

C1CC2CCNC2C1 + ClCl (chlorine) → Cl (hydrogen chloride) + ClC12CCCC1CCN2; broken H-C in C1CC2CCNC2C1 93.2, Cl-Cl in ClCl (chlorine) 57.8; formed H-Cl in Cl (hydrogen chloride) 103.0, C-Cl in ClC12CCCC1CCN2 85.4; ΔH 151.0 - 188.4 = -37.4 kcal/mol